# Computed bond strengths of COC(=O)C1(F)c2nncnc2C1(NN)OC (gas phase, 298.15 K, some bonds left out, ±0.6 kcal/mol)

{"bond": "C-O", "radicals_formed": "[CH3] + COC1(NN)c2ncnnc2C1(F)C([O])=O", "bond_dissociation_enthalpy_kcal_per_mol": 90.0}
{"bond": "C-O", "radicals_formed": "C[O] + COC1(NN)c2ncnnc2C1(F)[C]=O", "bond_dissociation_enthalpy_kcal_per_mol": 100.0}
{"bond": "C-C", "radicals_formed": "CO[C]=O + COC1(NN)[C](F)c2nncnc21", "bond_dissociation_enthalpy_kcal_per_mol": 83.3}
{"bond": "C-F", "radicals_formed": "COC(=O)[C]1c2nncnc2C1(NN)OC + [F]", "bond_dissociation_enthalpy_kcal_per_mol": 98.8}
{"bond": "C-N", "radicals_formed": "CO[C]1c2ncnnc2C1(F)C(=O)OC + [NH]N", "bond_dissociation_enthalpy_kcal_per_mol": 56.6}
{"bond": "N-N", "radicals_formed": "COC(=O)C1(F)c2nncnc2C1([NH])OC + [NH2]", "bond_dissociation_enthalpy_kcal_per_mol": 67.6}
{"bond": "C-O", "radicals_formed": "COC(=O)C1(F)[C](NN)c2ncnnc21 + C[O]", "bond_dissociation_enthalpy_kcal_per_mol": 68.5}
{"bond": "C-H", "radicals_formed": "[CH2]OC(=O)C1(F)c2nncnc2C1(NN)OC + [H]", "bond_dissociation_enthalpy_kcal_per_mol": 100.2}
{"bond": "C-H", "radicals_formed": "COC(=O)C1(F)c2nn[c]nc2C1(NN)OC + [H]", "bond_dissociation_enthalpy_kcal_per_mol": 110.4}
{"bond": "N-H", "radicals_formed": "COC(=O)C1(F)c2nncnc2C1([N]N)OC + [H]", "bond_dissociation_enthalpy_kcal_per_mol": 81.2}
{"bond": "N-H", "radicals_formed": "COC(=O)C1(F)c2nncnc2C1(N[NH])OC + [H]", "bond_dissociation_enthalpy_kcal_per_mol": 85.0}
{"bond": "C-H", "radicals_formed": "[CH2]OC1(NN)c2ncnnc2C1(F)C(=O)OC + [H]", "bond_dissociation_enthalpy_kcal_per_mol": 97.9}